**Computed conformers (gas phase, atoms numbered as in the SMILES, hydrogens last, machine-learned potential, ±0.004 eV)**

**CC(=O)NC(=O)CCC(=O)C(C)(C)C**

conformer: shape | relative energy (eV)
1: C1-C2-N4-C5 -1°; C2-N4-C5-O6 0°; N4-C5-C7-C8 -165°; C5-C7-C8-C9 65°; C7-C8-C9-O10 18° | 0.000
2: C1-C2-N4-C5 -2°; C2-N4-C5-O6 1°; N4-C5-C7-C8 157°; C5-C7-C8-C9 -63°; C7-C8-C9-O10 -15° | 0.000
3: C1-C2-N4-C5 175°; C2-N4-C5-O6 176°; N4-C5-C7-C8 -171°; C5-C7-C8-C9 65°; C7-C8-C9-O10 20° | 0.024
4: C1-C2-N4-C5 3°; C2-N4-C5-O6 0°; N4-C5-C7-C8 -76°; C5-C7-C8-C9 87°; C7-C8-C9-O10 -9°; hydrogen bond N4-H···O10 2.02 Å | 0.034
5: C1-C2-N4-C5 -179°; C2-N4-C5-O6 -174°; N4-C5-C7-C8 167°; C5-C7-C8-C9 -70°; C7-C8-C9-O10 -2° | 0.070

**CC(=O)NC(=O)CCC(=O)C=O**

1: C1-C2-N4-C5 179°; C2-N4-C5-O6 178°; N4-C5-C7-C8 -179°; C5-C7-C8-C9 65°; C7-C8-C9-O10 23° | 0.000
2: C1-C2-N4-C5 0°; C2-N4-C5-O6 0°; N4-C5-C7-C8 168°; C5-C7-C8-C9 -65°; C7-C8-C9-O10 -13° | 0.001
3: C1-C2-N4-C5 1°; C2-N4-C5-O6 -2°; N4-C5-C7-C8 156°; C5-C7-C8-C9 47°; C7-C8-C9-O10 -145° | 0.045
4: C1-C2-N4-C5 0°; C2-N4-C5-O6 1°; N4-C5-C7-C8 -168°; C5-C7-C8-C9 -174°; C7-C8-C9-O10 4° | 0.064
5: C1-C2-N4-C5 -179°; C2-N4-C5-O6 180°; N4-C5-C7-C8 -179°; C5-C7-C8-C9 -178°; C7-C8-C9-O10 1° | 0.080